## Computed conformers (gas phase, atoms numbered as in the SMILES, hydrogens last, ±0.4 kJ/mol)

### NCCSc1sncc1OC(=O)c1ccccc1

{"conformer": "1", "shape": "H19-N1-C2-C3 -180°; N1-C2-C3-S4 62°; C2-C3-S4-C5 65°; C3-S4-C5-S6 88°; C8-C9-O10-C11 -60°", "delta_e_kj_per_mol": 0.0}
{"conformer": "2", "shape": "H19-N1-C2-C3 173°; N1-C2-C3-S4 60°; C2-C3-S4-C5 58°; C3-S4-C5-S6 76°; C8-C9-O10-C11 17°", "delta_e_kj_per_mol": 6.4}
{"conformer": "3", "shape": "H19-N1-C2-C3 63°; N1-C2-C3-S4 -64°; C2-C3-S4-C5 -66°; C3-S4-C5-S6 111°; C8-C9-O10-C11 39°", "delta_e_kj_per_mol": 6.9}
{"conformer": "4", "shape": "H19-N1-C2-C3 -57°; N1-C2-C3-S4 61°; C2-C3-S4-C5 65°; C3-S4-C5-S6 -116°; C8-C9-O10-C11 35°", "delta_e_kj_per_mol": 7.4}
{"conformer": "5", "shape": "H19-N1-C2-C3 -178°; N1-C2-C3-S4 -69°; C2-C3-S4-C5 164°; C3-S4-C5-S6 116°; C8-C9-O10-C11 23°", "delta_e_kj_per_mol": 8.0}

### C=CCC[C@@H](CC=O)C1CCC1

{"conformer": "1", "shape": "C1-C2-C3-C4 -123°; C2-C3-C4-C5 59°; C3-C4-C5-C6 57°; C4-C5-C6-C7 56°; C5-C6-C7-O8 -111°", "delta_e_kj_per_mol": 0.0}
{"conformer": "2", "shape": "C1-C2-C3-C4 118°; C2-C3-C4-C5 178°; C3-C4-C5-C6 -63°; C4-C5-C6-C7 -165°; C5-C6-C7-O8 -126°", "delta_e_kj_per_mol": 2.2}
{"conformer": "3", "shape": "C1-C2-C3-C4 0°; C2-C3-C4-C5 -178°; C3-C4-C5-C6 -63°; C4-C5-C6-C7 -66°; C5-C6-C7-O8 -8°", "delta_e_kj_per_mol": 2.4}
{"conformer": "4", "shape": "C1-C2-C3-C4 1°; C2-C3-C4-C5 -180°; C3-C4-C5-C6 73°; C4-C5-C6-C7 -152°; C5-C6-C7-O8 13°", "delta_e_kj_per_mol": 3.0}
{"conformer": "5", "shape": "C1-C2-C3-C4 124°; C2-C3-C4-C5 -65°; C3-C4-C5-C6 160°; C4-C5-C6-C7 63°; C5-C6-C7-O8 1°", "delta_e_kj_per_mol": 3.5}

### COC/C=N/CCc1ccccc1

{"conformer": "1", "shape": "C1-O2-C3-C4 -67°; O2-C3-C4-N5 134°; C4-N5-C6-C7 119°; N5-C6-C7-C8 -61°; C6-C7-C8-C9 -68°", "delta_e_kj_per_mol": 0.0}
{"conformer": "2", "shape": "C1-O2-C3-C4 71°; O2-C3-C4-N5 -131°; C4-N5-C6-C7 107°; N5-C6-C7-C8 -66°; C6-C7-C8-C9 92°", "delta_e_kj_per_mol": 4.0}
{"conformer": "3", "shape": "C1-O2-C3-C4 178°; O2-C3-C4-N5 141°; C4-N5-C6-C7 112°; N5-C6-C7-C8 -67°; C6-C7-C8-C9 92°", "delta_e_kj_per_mol": 6.0}
{"conformer": "4", "shape": "C1-O2-C3-C4 72°; O2-C3-C4-N5 -127°; C4-N5-C6-C7 120°; N5-C6-C7-C8 178°; C6-C7-C8-C9 -83°", "delta_e_kj_per_mol": 7.9}